Calculated enthalpies of homolysis (gas phase, 298.15 K, ±0.6 kcal/mol)

CC(=O)C1CC(c2ccccc2)OC1=O:

{"bond": "C-H", "radicals_formed": "CC(=O)C1CC(c2cc[c]cc2)OC1=O + [H]", "enthalpy_of_homolysis_kcal_per_mol": 113.1}
{"bond": "C-H", "radicals_formed": "CC(=O)C1CC(c2[c]cccc2)OC1=O + [H]", "enthalpy_of_homolysis_kcal_per_mol": 113.0}
{"bond": "C-H", "radicals_formed": "CC(=O)C1CC(c2c[c]ccc2)OC1=O + [H]", "enthalpy_of_homolysis_kcal_per_mol": 112.8}
{"bond": "C-C", "radicals_formed": "CC(=O)C1C[CH]OC1=O + [c]1ccccc1", "enthalpy_of_homolysis_kcal_per_mol": 102.4}
{"bond": "C-H", "radicals_formed": "CC(=O)C1[CH]C(c2ccccc2)OC1=O + [H]", "enthalpy_of_homolysis_kcal_per_mol": 100.9}
{"bond": "C-H", "radicals_formed": "[CH2]C(=O)C1CC(c2ccccc2)OC1=O + [H]", "enthalpy_of_homolysis_kcal_per_mol": 96.3}
{"bond": "C-H", "radicals_formed": "CC(=O)[C]1CC(c2ccccc2)OC1=O + [H]", "enthalpy_of_homolysis_kcal_per_mol": 90.1}
{"bond": "C-C", "radicals_formed": "[CH3] + O=[C]C1CC(c2ccccc2)OC1=O", "enthalpy_of_homolysis_kcal_per_mol": 88.5}
{"bond": "C-H", "radicals_formed": "CC(=O)C1C[C](c2ccccc2)OC1=O + [H]", "enthalpy_of_homolysis_kcal_per_mol": 85.5}
{"bond": "C-C", "radicals_formed": "C[C]=O + O=C1[CH]CC(c2ccccc2)O1", "enthalpy_of_homolysis_kcal_per_mol": 79.2}

CC(=O)NC1CC(Br)C(=O)O1:

{"bond": "N-H", "radicals_formed": "CC(=O)[N]C1CC(Br)C(=O)O1 + [H]", "enthalpy_of_homolysis_kcal_per_mol": 108.9}
{"bond": "C-H", "radicals_formed": "[CH2]C(=O)NC1CC(Br)C(=O)O1 + [H]", "enthalpy_of_homolysis_kcal_per_mol": 99.3}
{"bond": "C-N", "radicals_formed": "CC([NH])=O + O=C1O[CH]CC1Br", "enthalpy_of_homolysis_kcal_per_mol": 97.3}
{"bond": "C-H", "radicals_formed": "CC(=O)NC1[CH]C(Br)C(=O)O1 + [H]", "enthalpy_of_homolysis_kcal_per_mol": 96.4}
{"bond": "C-H", "radicals_formed": "CC(=O)N[C]1CC(Br)C(=O)O1 + [H]", "enthalpy_of_homolysis_kcal_per_mol": 95.7}
{"bond": "C-N", "radicals_formed": "C[C]=O + [NH]C1CC(Br)C(=O)O1", "enthalpy_of_homolysis_kcal_per_mol": 95.2}
{"bond": "C-H", "radicals_formed": "CC(=O)NC1C[C](Br)C(=O)O1 + [H]", "enthalpy_of_homolysis_kcal_per_mol": 92.1}
{"bond": "C-C", "radicals_formed": "[CH3] + O=[C]NC1CC(Br)C(=O)O1", "enthalpy_of_homolysis_kcal_per_mol": 90.0}
{"bond": "C-Br", "radicals_formed": "CC(=O)NC1C[CH]C(=O)O1 + [Br]", "enthalpy_of_homolysis_kcal_per_mol": 61.9}